**Geometry and vibrations (computed, isolated molecules, Å, at the energy minimum)**

CN(C)/N=C/C=C/c1ccc(N)cc1, C11H15N3

Vibrational wavenumbers, cm⁻¹: 26, 45, 58, 92, 165, 167, 198, 237, 246, 252, 282, 288, 339, 380, 401, 410, 423, 451, 518, 522, 537, 618, 637, 655, 731, 803, 823, 830, 853, 867, 877, 916, 951, 970, 993, 1031, 1061, 1064, 1090, 1118, 1146, 1166, 1188, 1198, 1238, 1274, 1296, 1308, 1310, 1325, 1344, 1359, 1395, 1439, 1461, 1471, 1493, 1494, 1514, 1522, 1556, 1616, 1628, 1655, 1670, 1679, 2970, 2986, 3088, 3097, 3113, 3132, 3141, 3158, 3167, 3171, 3180, 3184, 3196, 3568, 3671
Zero-point energy: 153.7 kcal/mol
Entropy at 298.15 K (vibrations below 60 cm^-1 counted as 60): 493.1 J/(mol K)
Rotational constants (GHz): 3.049, 0.195, 0.184

29
C11H15N3
C 0.4989 -0.0441 -0.4107
H 5.2583 -2.1350 -1.0111
C -0.1404 0.0569 0.7694
H -3.6086 1.1602 3.5991
C 4.2706 -1.8000 -0.7060
H -1.9769 1.0060 -1.0562
H 3.4870 -2.6451 -3.1934
H 2.3321 -0.8915 0.3928
C -4.0682 1.5864 1.5458
C -2.3184 1.0348 -0.0309
N 3.6869 -1.0570 -1.8010
H -1.3620 0.2912 3.1185
C -1.9829 0.6375 2.3021
H 3.4514 -0.9988 -3.8521
C 3.9156 -1.6392 -3.1090
C -3.5836 1.5275 0.2349
H 0.0385 0.2738 -1.3374
H -5.7315 2.6653 1.1133
H 3.6634 -2.6738 -0.4330
H -5.5074 2.3809 2.7353
N -5.3661 2.0301 1.8028
C -1.4841 0.5782 0.9977
H 4.3836 -1.1662 0.1716
H 0.3847 -0.2754 1.6604
H 4.9861 -1.6946 -3.2948
N 2.3957 -0.6319 -1.6844
H -4.2104 1.8686 -0.5792
C 1.8375 -0.5751 -0.5229
C -3.2498 1.1306 2.5783

CN(C)/N=C/C=C\c1ccc(N)cc1, C11H15N3

Vibrational wavenumbers, cm⁻¹: 32, 44, 59, 112, 137, 180, 202, 236, 245, 279, 283, 302, 373, 386, 390, 418, 434, 488, 496, 550, 573, 624, 647, 684, 727, 770, 801, 832, 841, 862, 867, 927, 960, 979, 993, 1032, 1061, 1067, 1091, 1117, 1121, 1144, 1167, 1198, 1216, 1254, 1296, 1307, 1308, 1328, 1355, 1366, 1434, 1445, 1460, 1468, 1493, 1494, 1514, 1522, 1554, 1606, 1624, 1656, 1669, 1673, 2973, 2987, 3086, 3097, 3139, 3149, 3152, 3159, 3168, 3169, 3183, 3185, 3192, 3566, 3669
Zero-point energy: 153.9 kcal/mol
Entropy at 298.15 K (vibrations below 60 cm^-1 counted as 60): 489.7 J/(mol K)
Rotational constants (GHz): 1.444, 0.289, 0.253

29
C11H15N3
N -1.8124 2.4905 -1.6600
H 1.8464 1.3716 -2.3187
H 3.1174 -0.3075 -1.2338
N -0.5328 2.1059 -1.9254
H -0.4721 0.7078 -0.3716
C 0.0191 1.1786 -1.2165
C 1.3706 0.7779 -1.5488
C 0.7480 -2.9349 2.0855
H -0.3102 -1.5397 -0.8176
H 2.6795 -2.5945 2.9607
C 2.0767 -0.2010 -0.9498
N 0.3021 -3.7682 3.1136
C -0.0840 -2.6196 1.0102
C -2.0272 3.8668 -2.0629
C 0.3379 -1.7383 0.0252
H -1.0628 -3.0772 0.9408
H 1.0385 -4.2358 3.6151
H -3.3693 2.6096 -0.3128
C -2.3892 2.1450 -0.3786
H -3.0961 4.0588 -2.1294
H -2.5165 1.0674 -0.2906
C 2.0185 -2.3579 2.1368
H 3.4252 -1.0522 1.2008
C 2.4346 -1.4847 1.1438
H -1.7691 2.4937 0.4581
H -1.5706 4.0120 -3.0366
H -0.4193 -4.4140 2.8392
C 1.5989 -1.1360 0.0780
H -1.5818 4.5757 -1.3548